**Effects of one substituent (computed, gas phase, 298.15 K, machine-learned potential, ±2 kJ/mol)**

**Bond dissociation enthalpy**

| substituent | molecule | product | bond dissociation enthalpy (kJ/mol) |
| --- | --- | --- | --- |
| vinyl | C=CCSC(=O)CCCO | [CH2]C=C + O=C([S])CCCO | 263.8 |
| 2-furyl | O=C(CCCO)SCc1ccco1 | O=C([S])CCCO + [CH2]c1ccco1 | 264.4 |
| dimethylphosphino | CP(C)CSC(=O)CCCO | [CH2]P(C)C + O=C([S])CCCO | 305.0 |
| oxiranyl | O=C(CCCO)SCC1CO1 | O=C([S])CCCO + [CH2]C1CO1 | 316.3 |
| silyl | O=C(CCCO)SC[SiH3] | O=C([S])CCCO + [CH2][SiH3] | 319.0 |
| H | CSC(=O)CCCO | [CH3] + O=C([S])CCCO | 327.0 |

| substituent | molecule | product | bond dissociation enthalpy (kJ/mol) |
| --- | --- | --- | --- |
| methoxy | COc1ccc2cc(S)oc2c1 | COc1c[c]c2cc(S)oc2c1 + [H] | 472.0 |
| dimethylamino | CN(C)c1ccc2cc(S)oc2c1 | CN(C)c1c[c]c2cc(S)oc2c1 + [H] | 473.4 |
| hydroxy | Oc1ccc2cc(S)oc2c1 | Oc1c[c]c2cc(S)oc2c1 + [H] | 475.4 |
| bromo | Sc1cc2ccc(Br)cc2o1 | Sc1cc2[c]cc(Br)cc2o1 + [H] | 475.8 |
| carbamoyl | NC(=O)c1ccc2cc(S)oc2c1 | NC(=O)c1c[c]c2cc(S)oc2c1 + [H] | 476.0 |
| acetoxy | CC(=O)Oc1ccc2cc(S)oc2c1 | CC(=O)Oc1c[c]c2cc(S)oc2c1 + [H] | 476.5 |
| formyl | O=Cc1ccc2cc(S)oc2c1 | O=Cc1c[c]c2cc(S)oc2c1 + [H] | 476.7 |
| methylsulfonyl | CS(=O)(=O)c1ccc2cc(S)oc2c1 | CS(=O)(=O)c1c[c]c2cc(S)oc2c1 + [H] | 477.3 |

**Deprotonation enthalpy**

| substituent | molecule | product | deprotonation enthalpy (kJ/mol) |
| --- | --- | --- | --- |
| cyano | CC(C)CNCC#N | CC(C)C[N-]CC#N | 1560.7 |
| acetyl | CC(=O)CNCC(C)C | CC(=O)C[N-]CC(C)C | 1582.9 |
| methoxy | COCNCC(C)C | COC[N-]CC(C)C | 1588.0 |
| benzyl | CC(C)CNCCc1ccccc1 | CC(C)C[N-]CCc1ccccc1 | 1602.7 |
| phenyl | CC(C)CNCc1ccccc1 | CC(C)C[N-]Cc1ccccc1 | 1603.4 |
| vinyl | C=CCNCC(C)C | C=CC[N-]CC(C)C | 1609.7 |
| cyclopropyl | CC(C)CNCC1CC1 | CC(C)C[N-]CC1CC1 | 1619.8 |
| methyl | CCNCC(C)C | CC[N-]CC(C)C | 1623.3 |